Calculated conformers (isolated molecules, atoms numbered as in the SMILES, hydrogens last, ±0.4 kJ/mol)

CC(C)N1CCO[C@@H](Cl)C1

conformer: shape | ΔE (kJ/mol)
1: C1-C2-N4-C5 71°; C2 on N4 equatorial; Cl9 on C8 axial | 0.00
2: C1-C2-N4-C5 -179°; C2 on N4 equatorial; Cl9 on C8 axial | 0.58

COc1nc(C(N)=O)cc([N+](=O)[O-])n1

1: C1-O2-C3-N4 -180°; N4-C5-C6-N7 0°; C5-C6-N7-H18 -1°; C9-C10-N11-O12 -1° | 0.00
2: C1-O2-C3-N4 0°; N4-C5-C6-N7 -1°; C5-C6-N7-H18 179°; C9-C10-N11-O12 179° | 7.01
3: C1-O2-C3-N4 0°; N4-C5-C6-N7 149°; C5-C6-N7-H18 -175°; C9-C10-N11-O12 7° | 32.52

c1nc2c(o1)CNCC2

conformer: shape; ΔE (kJ/mol)
1: differs in other angles; 0.00
2: differs in other angles; 2.20

F[C@@H](Cl)CCOc1ccccc1

conformer: shape | ΔE (kJ/mol)
1: F1-C2-C4-C5 176°; C2-C4-C5-O6 -59°; C4-C5-O6-C7 -179°; C5-O6-C7-C8 180° | 0.00
2: F1-C2-C4-C5 62°; C2-C4-C5-O6 64°; C4-C5-O6-C7 -180°; C5-O6-C7-C8 0° | 0.41
3: F1-C2-C4-C5 174°; C2-C4-C5-O6 -57°; C4-C5-O6-C7 -77°; C5-O6-C7-C8 176° | 5.56
4: F1-C2-C4-C5 -57°; C2-C4-C5-O6 178°; C4-C5-O6-C7 -178°; C5-O6-C7-C8 -1° | 5.86
5: F1-C2-C4-C5 59°; C2-C4-C5-O6 176°; C4-C5-O6-C7 -180°; C5-O6-C7-C8 -1° | 6.74